## Vibrations, calculated (gas phase, harmonic)

### CC(=O)CC(=O)OC(=O)CS, C6H8O4S

Frequencies (harmonic, cm-1): 25, 36, 61, 80, 91, 108, 155, 186, 210, 294, 319, 373, 426, 464, 534, 539, 626, 682, 737, 748, 808, 844, 861, 876, 952, 1002, 1032, 1053, 1106, 1178, 1201, 1244, 1273, 1300, 1354, 1403, 1453, 1469, 1474, 1486, 1775, 1815, 1866, 2704, 3047, 3073, 3109, 3118, 3131, 3170, 3177
Zero-point energy: 359.2 kJ/mol
Entropy at 298.15 K (vibrations below 60 cm^-1 counted as 60): 471.5 J/(mol K)
Rotational constants (GHz): 1.393, 0.655, 0.511

### N#CC(O)(O)CC=O, C4H5NO3

Frequencies (harmonic, cm-1): 95, 118, 141, 199, 254, 348, 366, 391, 488, 570, 586, 640, 676, 758, 865, 941, 996, 1033, 1140, 1149, 1270, 1353, 1380, 1428, 1445, 1472, 1769, 2296, 2978, 3059, 3118, 3665, 3812
Zero-point energy: 244.0 kJ/mol
Entropy at 298.15 K (vibrations below 60 cm^-1 counted as 60): 368.8 J/(mol K)
Rotational constants (GHz): 4.338, 1.392, 1.331

### C=C(CO/C=C\CF)C1CCC1, C10H15FO

Frequencies (harmonic, cm-1): 13, 32, 47, 61, 102, 142, 154, 207, 244, 297, 303, 362, 437, 475, 552, 576, 621, 684, 729, 765, 770, 800, 904, 922, 928, 940, 950, 953, 965, 985, 995, 1020, 1035, 1064, 1085, 1118, 1138, 1165, 1201, 1244, 1249, 1257, 1262, 1272, 1283, 1285, 1298, 1307, 1380, 1389, 1405, 1451, 1461, 1484, 1491, 1499, 1518, 1521, 1699, 1722, 3031, 3042, 3053, 3061, 3067, 3072, 3103, 3117, 3122, 3132, 3136, 3144, 3155, 3208, 3233
Zero-point energy: 609.5 kJ/mol
Entropy at 298.15 K (vibrations below 60 cm^-1 counted as 60): 473.9 J/(mol K)
Rotational constants (GHz): 1.148, 0.594, 0.462